**Vibrations, computed (isolated molecules, harmonic)**

**O=C(CF)/N=C/B(O)O, C3H5BFNO3**

Harmonic vibrations (cm^-1): 29, 68, 84, 116, 140, 218, 279, 362, 467, 527, 532, 594, 618, 656, 698, 825, 861, 990, 1025, 1041, 1062, 1106, 1244, 1275, 1323, 1391, 1409, 1488, 1490, 1679, 1775, 3062, 3071, 3140, 3803, 3856
Zero-point energy: 253.0 kJ/mol
Entropy at 298.15 K (vibrations below 60 cm^-1 counted as 60): 408.8 J/(mol K)
Rotational constants (GHz): 2.961, 0.797, 0.705

**O=C(CF)/N=C\B(O)O, C3H5BFNO3**

Harmonic vibrations (cm^-1): 46, 66, 93, 167, 213, 253, 289, 363, 455, 532, 550, 620, 667, 694, 767, 793, 882, 958, 1030, 1048, 1110, 1120, 1192, 1273, 1336, 1405, 1425, 1482, 1487, 1688, 1760, 3059, 3092, 3112, 3693, 3849
Zero-point energy: 254.6 kJ/mol
Entropy at 298.15 K (vibrations below 60 cm^-1 counted as 60): 398.2 J/(mol K)
Rotational constants (GHz): 3.391, 0.860, 0.788

**O=C(CF)/N=C\C(F)(F)F, C4H3F4NO**

Harmonic vibrations (cm^-1): 26, 64, 97, 124, 153, 251, 303, 405, 435, 483, 542, 544, 600, 704, 739, 781, 867, 936, 1042, 1100, 1210, 1215, 1229, 1269, 1312, 1388, 1414, 1486, 1775, 1794, 3079, 3146, 3150
Zero-point energy: 201.4 kJ/mol
Entropy at 298.15 K (vibrations below 60 cm^-1 counted as 60): 406.7 J/(mol K)
Rotational constants (GHz): 2.127, 1.024, 0.869